Bond strengths, calculated (gas phase, 298.15 K, ±0.5 kcal/mol)

CS(=O)(=O)C1OC1S:

bond: radicals formed; bond dissociation enthalpy (kcal/mol)
- C-S: C[S](=O)=O + SC1[CH]O1; 72.8
- C-S: methyl radical, [CH3] + O=[S](=O)C1OC1S; 73.4
- C-S: CS(=O)(=O)C1[CH]O1 + sulfanyl radical, [SH]; 80.4
- S-H: CS(=O)(=O)C1OC1[S] + hydrogen atom, [H]; 87.0
- C-H: CS(=O)(=O)C1O[C]1S + hydrogen atom, [H]; 102.4
- C-H: CS(=O)(=O)[C]1OC1S + hydrogen atom, [H]; 102.5
- C-H: [CH2]S(=O)(=O)C1OC1S + hydrogen atom, [H]; 104.8

CSC1OC1C=O:

- C-S: methyl radical, [CH3] + O=CC1OC1[S]; 73.8
- C-S: C[S] + O=CC1[CH]O1; 77.9
- C-C: CSC1[CH]O1 + formyl radical, [CH]=O; 87.2
- C-H: CSC1OC1[C]=O + hydrogen atom, [H]; 91.3
- C-H: CSC1O[C]1C=O + hydrogen atom, [H]; 94.4
- C-H: [CH2]SC1OC1C=O + hydrogen atom, [H]; 95.5
- C-H: CS[C]1OC1C=O + hydrogen atom, [H]; 98.1

CSC1OC1S(C)(=O)=O:

- C-S: CSC1[CH]O1 + C[S](=O)=O; 72.8
- C-S: CSC1OC1[S](=O)=O + methyl radical, [CH3]; 73.2
- C-S: methyl radical, [CH3] + CS(=O)(=O)C1OC1[S]; 74.5
- C-S: C[S] + CS(=O)(=O)C1[CH]O1; 79.6
- C-H: [CH2]SC1OC1S(C)(=O)=O + hydrogen atom, [H]; 95.8
- C-H: CS[C]1OC1S(C)(=O)=O + hydrogen atom, [H]; 100.6
- C-H: CSC1O[C]1S(C)(=O)=O + hydrogen atom, [H]; 103.7
- C-H: [CH2]S(=O)(=O)C1OC1SC + hydrogen atom, [H]; 104.7